Enthalpies of isomers of C6H9NO (calculated, gas phase, 298.15 K, from a machine-learned potential, ±0.18 kcal/mol)

{"isomer": "C#CC[N@]1C[C@H]1OC", "enthalpy_above_the_lowest_of_these_kcal_per_mol": 0.0}
{"isomer": "C#CC[N@]1C[C@@H]1OC", "enthalpy_above_the_lowest_of_these_kcal_per_mol": 2.0}